# Conformers, computed (gas phase, atoms numbered as in the SMILES, hydrogens last, ±0.004 eV)

## Nc1ccc([C@@H](O)/C=C\C(=O)O)cc1

conformer: shape | relative energy (eV)
1: H15-N1-C2-C3 27°; C4-C5-C6-O7 140°; C5-C6-O7-H20 -55°; C5-C6-C8-C9 96°; C8-C9-C10-O11 -8° | 0.000
2: H15-N1-C2-C3 156°; C4-C5-C6-O7 140°; C5-C6-O7-H20 -53°; C5-C6-C8-C9 94°; C8-C9-C10-O11 -5° | 0.000
3: H15-N1-C2-C3 -155°; C4-C5-C6-O7 155°; C5-C6-O7-H20 -166°; C5-C6-C8-C9 165°; C8-C9-C10-O11 16°; hydrogen bond O7-H···O11 2.03 Å | 0.006
4: H15-N1-C2-C3 28°; C4-C5-C6-O7 -70°; C5-C6-O7-H20 71°; C5-C6-C8-C9 -103°; C8-C9-C10-O11 17°; hydrogen bond O7-H···O11 1.83 Å | 0.038
5: H15-N1-C2-C3 -156°; C4-C5-C6-O7 -29°; C5-C6-O7-H20 -174°; C5-C6-C8-C9 106°; C8-C9-C10-O11 -10° | 0.039

## Nc1ccc([C@@H](O)/C=C/C(=O)[N+](=O)[O-])cc1

1: H17-N1-C2-C3 26°; C4-C5-C6-O7 128°; C5-C6-O7-H22 -46°; C5-C6-C8-C9 -118°; C8-C9-C10-O11 1° | 0.000
2: H17-N1-C2-C3 26°; C4-C5-C6-O7 123°; C5-C6-O7-H22 -44°; C5-C6-C8-C9 -118°; C8-C9-C10-O11 1° | 0.002
3: H17-N1-C2-C3 -157°; C4-C5-C6-O7 121°; C5-C6-O7-H22 -43°; C5-C6-C8-C9 -117°; C8-C9-C10-O11 2° | 0.005
4: H17-N1-C2-C3 26°; C4-C5-C6-O7 -60°; C5-C6-O7-H22 -43°; C5-C6-C8-C9 -119°; C8-C9-C10-O11 -180° | 0.018
5: H17-N1-C2-C3 -158°; C4-C5-C6-O7 -44°; C5-C6-O7-H22 -47°; C5-C6-C8-C9 106°; C8-C9-C10-O11 1° | 0.057